Reaction enthalpies from bond strengths (computed, gas phase, 298.15 K, bond dissociation enthalpies in kcal/mol, machine-learned potential, ±0.5 kcal/mol)

C=Cc1cc(OC)on1 + O (water) -> C=CO (vinyl alcohol) + COc1ccno1; broken C-C in C=Cc1cc(OC)on1 121.0, O-H in O (water) 118.6; formed C-O in C=CO (vinyl alcohol) 109.7, C-H in COc1ccno1 115.9; ΔH 239.6 - 225.6 = 14.0 kcal/mol